Calculated reaction enthalpies from bond strengths (gas phase, 298.15 K, bond dissociation enthalpies in kcal/mol, from a machine-learned potential, ±0.5 kcal/mol)

COC1CC(C(N)=O)CO1 + ClCl (chlorine) -> COC1CC(Cl)CO1 + NC(=O)Cl: ΔH -22.3 kcal/mol
  broken: C-C in COC1CC(C(N)=O)CO1 86.9, Cl-Cl in ClCl (chlorine) 57.8
  formed: C-Cl in COC1CC(Cl)CO1 82.6, C-Cl in NC(=O)Cl 84.4

O=C=C[N+](=O)[O-] + C (methane) -> CC(=C=O)[N+](=O)[O-] + [H][H] (hydrogen): ΔH 8.6 kcal/mol
  broken: C-H in O=C=C[N+](=O)[O-] 110.6, C-H in C (methane) 104.7
  formed: C-C in CC(=C=O)[N+](=O)[O-] 102.6, H-H in [H][H] (hydrogen) 104.1